# Calculated electron affinities of radicals (gas phase, 298.15 K, ±0.4 kcal/mol)

radical,anion,electron affinity (kcal/mol)
[C]#CCCN=NC,[C-]#CCCN=NC,69.2